Calculated reaction enthalpies from bond strengths (gas phase, 298.15 K, bond dissociation enthalpies in kJ/mol, from a machine-learned potential, ±2 kJ/mol)

C=CC=CC(=O)C1CCC1 + hydrogen chloride (Cl) -> C=CC=CCl + formylcyclobutane (O=CC1CCC1): ΔH 66.6 kJ/mol
  broken: C-C in C=CC=CC(=O)C1CCC1 408.0, Cl-H in hydrogen chloride (Cl) 431.1
  formed: C-Cl in C=CC=CCl 401.2, C-H in formylcyclobutane (O=CC1CCC1) 371.3